## Computed reaction thermochemistry (isolated molecules, 298.15 K, machine-learned potential, ±4 kJ/mol)

{"reaction": "Cc1c(F)c([N+](=O)[O-])c(CCO)c2c1C(N(C)C)CCC2 + O -> Cc1c(F)cc(CCO)c2c1C(N(C)C)CCC2 + O[N+](=O)[O-]", "delta_h_kj_per_mol": 101.6}
{"reaction": "C=NO + Cc1c(NO)sc(S(C)(=O)=O)c1C -> Cc1c(NO)sc(S(C)(=O)=O)c1C=NO + C", "delta_h_kj_per_mol": -28.8}
{"reaction": "Cc1c(O)cc(Cl)nc1N + Cl -> Cc1c(O)ccnc1N + ClCl", "delta_h_kj_per_mol": 130.1}